## Vibrations (computed, isolated molecules, harmonic)

### COC(=O)[C@@H]1[C@@H](C(=O)Nc2noc(Br)n2)C[C@]2(CNO)CCC[C@@H]12, C14H19BrN4O5

Vibrational wavenumbers, cm⁻¹: 21, 33, 37, 46, 60, 72, 90, 119, 137, 143, 150, 157, 162, 182, 197, 202, 222, 229, 245, 294, 313, 316, 352, 369, 380, 391, 401, 451, 460, 507, 517, 558, 601, 613, 634, 662, 681, 727, 741, 756, 763, 790, 810, 833, 855, 870, 882, 890, 901, 920, 951, 961, 975, 989, 994, 1007, 1019, 1038, 1045, 1059, 1074, 1076, 1098, 1113, 1142, 1157, 1175, 1186, 1193, 1211, 1220, 1230, 1242, 1255, 1266, 1284, 1289, 1292, 1304, 1316, 1320, 1330, 1339, 1351, 1355, 1360, 1371, 1388, 1420, 1451, 1479, 1493, 1496, 1503, 1508, 1513, 1521, 1524, 1529, 1543, 1602, 1670, 1777, 1794, 2994, 3041, 3044, 3060, 3061, 3067, 3071, 3085, 3087, 3100, 3108, 3115, 3122, 3124, 3151, 3180, 3211, 3484, 3650
Zero-point energy: 904.9 kJ/mol
Entropy at 298.15 K (vibrations below 60 cm^-1 counted as 60): 660.6 J/(mol K)
Rotational constants (GHz): 0.353, 0.096, 0.082

### COC(=O)[C@@H]1[C@H](C(=O)Nc2noc(Br)n2)C[C@]2(CNO)CCC[C@@H]12, C14H19BrN4O5

Vibrational wavenumbers, cm⁻¹: 14, 38, 46, 54, 64, 75, 94, 104, 122, 139, 147, 162, 165, 167, 186, 192, 221, 234, 273, 300, 323, 325, 334, 346, 353, 364, 400, 454, 486, 499, 507, 541, 570, 610, 618, 661, 663, 672, 714, 739, 753, 758, 786, 791, 816, 858, 864, 876, 901, 908, 924, 947, 964, 984, 992, 1007, 1018, 1033, 1036, 1055, 1075, 1081, 1097, 1120, 1140, 1171, 1185, 1186, 1192, 1214, 1221, 1222, 1238, 1257, 1262, 1268, 1279, 1298, 1305, 1314, 1319, 1322, 1332, 1341, 1354, 1374, 1396, 1412, 1437, 1440, 1464, 1478, 1494, 1495, 1496, 1500, 1507, 1508, 1512, 1527, 1584, 1620, 1774, 1783, 3003, 3009, 3045, 3047, 3052, 3063, 3065, 3069, 3075, 3092, 3106, 3122, 3132, 3148, 3169, 3177, 3501, 3601, 3730
Zero-point energy: 903.5 kJ/mol
Entropy at 298.15 K (vibrations below 60 cm^-1 counted as 60): 665.1 J/(mol K)
Rotational constants (GHz): 0.363, 0.094, 0.081

### CC(=O)N[N@@]1C[C@@H]1N, C4H9N3O

Vibrational wavenumbers, cm⁻¹: 65, 95, 114, 144, 279, 310, 367, 378, 455, 493, 538, 624, 648, 772, 836, 889, 927, 949, 1021, 1041, 1056, 1098, 1118, 1135, 1198, 1274, 1301, 1311, 1404, 1455, 1479, 1490, 1509, 1517, 1669, 1757, 3057, 3137, 3139, 3153, 3201, 3235, 3508, 3597, 3603
Zero-point energy: 372.9 kJ/mol
Entropy at 298.15 K (vibrations below 60 cm^-1 counted as 60): 382.9 J/(mol K)
Rotational constants (GHz): 4.461, 1.352, 1.098

### C=C(O)CO/C=C/c1ccccc1, C11H12O2

Vibrational wavenumbers, cm⁻¹: 31, 40, 73, 97, 117, 176, 206, 254, 318, 399, 410, 419, 451, 468, 515, 519, 594, 628, 679, 705, 737, 760, 831, 850, 855, 880, 913, 928, 956, 980, 986, 1003, 1006, 1018, 1051, 1052, 1100, 1172, 1192, 1202, 1255, 1262, 1271, 1311, 1339, 1356, 1365, 1370, 1404, 1451, 1483, 1506, 1534, 1625, 1652, 1696, 1746, 3013, 3090, 3173, 3177, 3179, 3190, 3192, 3198, 3209, 3210, 3276, 3797
Zero-point energy: 537.7 kJ/mol
Entropy at 298.15 K (vibrations below 60 cm^-1 counted as 60): 460.2 J/(mol K)
Rotational constants (GHz): 3.049, 0.266, 0.254